**Reaction enthalpies from bond strengths, computed (gas phase, 298.15 K, bond dissociation enthalpies in kJ/mol, machine-learned potential, ±2 kJ/mol)**

CC(=O)c1cccnc1C=O + Br → CC(=O)Br + O=Cc1ccccn1: ΔH -10.2 kJ/mol
  broken: C-C in CC(=O)c1cccnc1C=O 396.7, Br-H in Br 364.7
  formed: C-Br in CC(=O)Br 290.0, C-H in O=Cc1ccccn1 481.6

CC(=O)c1cccnc1Cc1ccccc1 + Cl → O=C(CCl)c1cccnc1Cc1ccccc1 + [H][H]: ΔH 83.0 kJ/mol
  broken: C-H in CC(=O)c1cccnc1Cc1ccccc1 401.9, Cl-H in Cl 431.1
  formed: C-Cl in O=C(CCl)c1cccnc1Cc1ccccc1 314.6, H-H in [H][H] 435.4

CC(=O)c1cccnc1S + O → CC(=O)c1cccnc1O + S: ΔH -26.1 kJ/mol
  broken: C-S in CC(=O)c1cccnc1S 341.9, O-H in O 496.4
  formed: C-O in CC(=O)c1cccnc1O 483.9, S-H in S 380.5